Enthalpies of isomers, calculated (gas phase, 298.15 K):

C11H12BrNO (±3 kJ/mol)

| isomer | enthalpy above the lowest of these (kJ/mol) |
| --- | --- |
| COc1ccc(CC[C@H](Br)C#N)cc1 | 18.5 |
| N#CC[C@H](Br)CCOc1ccccc1 | 0.0 |

C12H14N6O5S (±4 kJ/mol)

| isomer | enthalpy above the lowest of these (kJ/mol) |
| --- | --- |
| C[C@](/C=C/c1nnoc1C#Cc1nnno1)(CCCO)S(N)(=O)=O | 398.6 |
| C[C@H](c1noc(O)n1)c1c(S(C)(=O)=O)ccn1COc1nnc[nH]1 | 0.0 |

C9H14ClN3O2S (±1.1 kJ/mol)

| isomer | enthalpy above the lowest of these (kJ/mol) |
| --- | --- |
| CN(C)[C@H]1C[C@H]2[C@H](O1)S[C@@](Cl)(NO)[C@@H]2C#N | 45.6 |
| CN(C)[C@H]1C[C@@H]2[C@H](C#N)[C@](Cl)(NO)S[C@H]2O1 | 40.5 |
| CN(C)[C@H]1C[C@H]2[C@@H](O1)S[C@](Cl)(NO)[C@H]2C#N | 1.6 |
| CN(C)[C@H]1C[C@@H]2[C@H](O1)S[C@](Cl)(NO)[C@@H]2C#N | 0.0 |

C10H12N2O3 (±3 kJ/mol)

| isomer | enthalpy above the lowest of these (kJ/mol) |
| --- | --- |
| CCOC(=N)Cc1ccc([N+](=O)[O-])cc1 | 382.3 |
| CC(=O)Nc1c(/C=N/O)cccc1CO | 216.4 |
| C=C(NC(C)=O)c1ccn(C(=O)OC)c1 | 111.9 |
| NC(=O)[C@H](O)CC(=O)Cc1ccncc1 | 69.9 |
| NC(=O)CC(=O)[C@H](O)c1ccc(N)cc1 | 51.6 |
| O=C(O)CNC(=O)NCc1ccccc1 | 0.0 |

C8H16N2O2S (±1 kJ/mol)

| isomer | enthalpy above the lowest of these (kJ/mol) |
| --- | --- |
| CC(C)/C(=N/O)[C@H]1C[C@@H](NO)CS1 | 6.3 |
| CC(C)/C(=N/O)[C@H]1C[C@H](NO)CS1 | 3.5 |
| CC(C)/C(=N\O)[C@H]1C[C@@H](NO)CS1 | 0.1 |
| CC(C)/C(=N\O)[C@H]1C[C@H](NO)CS1 | 0.0 |

C14H18ClN7 (±1.3 kJ/mol)

| isomer | enthalpy above the lowest of these (kJ/mol) |
| --- | --- |
| CC(C)c1nnncc1C[C@H]1CNc2nncnc2[C@@H](Cl)C1 | 8.5 |
| CC(C)c1nnncc1C[C@H]1CNc2nncnc2[C@H](Cl)C1 | 0.0 |

C9H19FN2OS (±1 kJ/mol)

| isomer | enthalpy above the lowest of these (kJ/mol) |
| --- | --- |
| CS[C@H](C)[C@H]1C[C@@H](CCO)N[C@H](F)N1 | 23.4 |
| CS[C@H](C)[C@H]1C[C@@H](CCO)N[C@@H](F)N1 | 12.5 |
| CS[C@H](C)[C@@H]1C[C@H](CCO)N[C@H](F)N1 | 8.6 |
| CS[C@H](C)[C@@H]1C[C@H](CCO)N[C@@H](F)N1 | 0.0 |

C5H9NO5 (±2 kJ/mol)

| isomer | enthalpy above the lowest of these (kJ/mol) |
| --- | --- |
| O=[N+]([O-])COCOC[C@H]1CO1 | 517.0 |
| NC(=O)COCOCC(=O)O | 40.0 |
| COC(=O)COC(=O)[C@H](N)O | 39.0 |
| COCOC(=O)[C@H](N)C(=O)O | 38.5 |
| COC(=O)[C@H](N)C(=O)OCO | 34.6 |
| N[C@H](CO)C(=O)OCC(=O)O | 6.1 |
| CC(=O)O[C@H](N)C(=O)OCO | 3.7 |
| N[C@H](C(=O)O)C(=O)OCCO | 0.0 |